Bond dissociation enthalpies (calculated, gas phase, 298.15 K, some bonds left out, ±0.6 kcal/mol)

CC(=O)NC(CS)CCC=O:

| bond | radicals formed | bond dissociation enthalpy (kcal/mol) |
| --- | --- | --- |
| N-H | CC(=O)[N]C(CS)CCC=O + hydrogen atom ([H]) | 107.5 |
| C-H | CC(=O)NC([CH]CC=O)CS + hydrogen atom ([H]) | 99.6 |
| C-H | [CH2]C(=O)NC(CS)CCC=O + hydrogen atom ([H]) | 98.6 |
| C-N | acetyl radical (C[C]=O) + [NH]C(CS)CCC=O | 97.2 |
| C-N | CC([NH])=O + O=CCC[CH]CS | 95.6 |
| C-H | CC(=O)N[C](CS)CCC=O + hydrogen atom ([H]) | 95.0 |
| C-H | CC(=O)NC([CH]S)CCC=O + hydrogen atom ([H]) | 94.9 |
| C-H | CC(=O)NC(CS)CC[C]=O + hydrogen atom ([H]) | 88.9 |
| C-H | CC(=O)NC(CS)C[CH]C=O + hydrogen atom ([H]) | 87.9 |
| C-C | methyl radical ([CH3]) + O=[C]NC(CS)CCC=O | 87.8 |
| S-H | CC(=O)NC(C[S])CCC=O + hydrogen atom ([H]) | 85.3 |
| C-C | [CH2]CC(CS)NC(C)=O + formyl radical ([CH]=O) | 83.6 |
| C-C | [CH2]C(CS)NC(C)=O + [CH2]C=O | 83.2 |
| C-C | CC(=O)N[CH]CS + [CH2]CC=O | 82.5 |
| C-C | CC(=O)N[CH]CCC=O + [CH2]S | 75.5 |
| C-S | [CH2]C(CCC=O)NC(C)=O + sulfanyl radical ([SH]) | 74.7 |

C=C(C)CC(C)OC(=O)Cc1ccc(C#N)cc1:

| bond | radicals formed | bond dissociation enthalpy (kcal/mol) |
| --- | --- | --- |
| C-C | C=C(C)CC(C)OC(=O)Cc1cc[c]cc1 + [C]#N | 133.1 |
| C-H | C=C(C)CC(C)OC(=O)Cc1[c]cc(C#N)cc1 + hydrogen atom ([H]) | 113.8 |
| C-H | C=C(C)CC(C)OC(=O)Cc1c[c]c(C#N)cc1 + hydrogen atom ([H]) | 113.5 |
| C-H | [CH]=C(C)CC(C)OC(=O)Cc1ccc(C#N)cc1 + hydrogen atom ([H]) | 111.7 |
| C-H | [CH2]C(CC(=C)C)OC(=O)Cc1ccc(C#N)cc1 + hydrogen atom ([H]) | 103.4 |
| C-O | C=C(C)CC(C)[O] + N#Cc1ccc(C[C]=O)cc1 | 102.5 |
| C-C | [CH2]C(=O)OC(C)CC(=C)C + N#Cc1cc[c]cc1 | 100.6 |
| C-C | C=[C]C + [CH2]C(C)OC(=O)Cc1ccc(C#N)cc1 | 100.4 |
| C-C | C=[C]CC(C)OC(=O)Cc1ccc(C#N)cc1 + methyl radical ([CH3]) | 99.8 |
| C-H | C=C(C)C[C](C)OC(=O)Cc1ccc(C#N)cc1 + hydrogen atom ([H]) | 99.3 |
| C-O | C=C(C)C[CH]C + N#Cc1ccc(CC([O])=O)cc1 | 92.8 |
| C-C | C=C(C)C[CH]OC(=O)Cc1ccc(C#N)cc1 + methyl radical ([CH3]) | 90.8 |
| C-H | C=C(C)[CH]C(C)OC(=O)Cc1ccc(C#N)cc1 + hydrogen atom ([H]) | 89.3 |
| C-H | [CH2]C(=C)CC(C)OC(=O)Cc1ccc(C#N)cc1 + hydrogen atom ([H]) | 88.5 |
| C-H | C=C(C)CC(C)OC(=O)[CH]c1ccc(C#N)cc1 + hydrogen atom ([H]) | 85.3 |
| C-C | C=C(C)CC(C)O[C]=O + [CH2]c1ccc(C#N)cc1 | 80.3 |
| C-C | [CH2]C(=C)C + C[CH]OC(=O)Cc1ccc(C#N)cc1 | 77.3 |

COc1ccc(Cc2ccccc2)[nH]1:

| bond | radicals formed | bond dissociation enthalpy (kcal/mol) |
| --- | --- | --- |
| C-H | COc1[c]cc(Cc2ccccc2)[nH]1 + hydrogen atom ([H]) | 120.1 |
| C-H | COc1c[c]c(Cc2ccccc2)[nH]1 + hydrogen atom ([H]) | 119.1 |
| C-H | COc1ccc(Cc2cc[c]cc2)[nH]1 + hydrogen atom ([H]) | 112.8 |
| C-H | COc1ccc(Cc2[c]cccc2)[nH]1 + hydrogen atom ([H]) | 112.5 |
| C-H | COc1ccc(Cc2c[c]ccc2)[nH]1 + hydrogen atom ([H]) | 112.4 |
| C-O | methoxy radical (C[O]) + [c]1ccc(Cc2ccccc2)[nH]1 | 107.0 |
| C-C | COc1cc[c][nH]1 + benzyl radical ([CH2]c1ccccc1) | 99.4 |
| C-H | [CH2]Oc1ccc(Cc2ccccc2)[nH]1 + hydrogen atom ([H]) | 98.3 |
| C-C | [CH2]c1ccc(OC)[nH]1 + phenyl radical ([c]1ccccc1) | 87.2 |
| C-H | COc1ccc([CH]c2ccccc2)[nH]1 + hydrogen atom ([H]) | 79.2 |
| N-H | COC1=CC=C(Cc2ccccc2)[N]1 + hydrogen atom ([H]) | 78.9 |
| C-O | methyl radical ([CH3]) + [O]c1ccc(Cc2ccccc2)[nH]1 | 45.2 |

OC(CCc1ccccc1)CC(F)(F)F:

| bond | radicals formed | bond dissociation enthalpy (kcal/mol) |
| --- | --- | --- |
| C-F | OC(CCc1ccccc1)C[C](F)F + fluorine atom ([F]) | 127.5 |
| C-H | OC(CCc1[c]cccc1)CC(F)(F)F + hydrogen atom ([H]) | 113.0 |
| C-H | OC(CCc1cc[c]cc1)CC(F)(F)F + hydrogen atom ([H]) | 112.9 |
| C-H | OC(CCc1c[c]ccc1)CC(F)(F)F + hydrogen atom ([H]) | 112.5 |
| O-H | [O]C(CCc1ccccc1)CC(F)(F)F + hydrogen atom ([H]) | 107.8 |
| C-C | [CH2]CC(O)CC(F)(F)F + phenyl radical ([c]1ccccc1) | 103.8 |
| C-H | OC([CH]C(F)(F)F)CCc1ccccc1 + hydrogen atom ([H]) | 103.2 |
| C-C | [CH2]C(O)CCc1ccccc1 + F[C](F)F | 101.7 |
| C-H | OC([CH]Cc1ccccc1)CC(F)(F)F + hydrogen atom ([H]) | 100.6 |
| C-O | hydroxyl radical ([OH]) + FC(F)(F)C[CH]CCc1ccccc1 | 95.7 |
| C-H | O[C](CCc1ccccc1)CC(F)(F)F + hydrogen atom ([H]) | 94.6 |
| C-C | O[CH]CCc1ccccc1 + [CH2]C(F)(F)F | 89.8 |
| C-H | OC(C[CH]c1ccccc1)CC(F)(F)F + hydrogen atom ([H]) | 88.9 |
| C-C | O[CH]CC(F)(F)F + [CH2]Cc1ccccc1 | 88.3 |
| C-C | [CH2]C(O)CC(F)(F)F + benzyl radical ([CH2]c1ccccc1) | 80.1 |

CC1CCC(=O)C(C(C)C)C1:

| bond | radicals formed | bond dissociation enthalpy (kcal/mol) |
| --- | --- | --- |
| C-H | [CH2]C1CCC(=O)C(C(C)C)C1 + hydrogen atom ([H]) | 102.0 |
| C-H | [CH2]C(C)C1CC(C)CCC1=O + hydrogen atom ([H]) | 101.3 |
| C-H | CC1[CH]CC(=O)C(C(C)C)C1 + hydrogen atom ([H]) | 98.8 |
| C-H | CC1[CH]C(C(C)C)C(=O)CC1 + hydrogen atom ([H]) | 98.5 |
| C-H | C[C]1CCC(=O)C(C(C)C)C1 + hydrogen atom ([H]) | 97.3 |
| C-H | C[C](C)C1CC(C)CCC1=O + hydrogen atom ([H]) | 96.2 |
| C-H | CC1C[CH]C(=O)C(C(C)C)C1 + hydrogen atom ([H]) | 92.4 |
| C-C | methyl radical ([CH3]) + CC(C)C1C[CH]CCC1=O | 89.3 |
| C-H | CC1CCC(=O)[C](C(C)C)C1 + hydrogen atom ([H]) | 88.0 |
| C-C | C[CH]C1CC(C)CCC1=O + methyl radical ([CH3]) | 87.3 |
| C-C | CC1C[CH]C(=O)CC1 + isopropyl radical (C[CH]C) | 78.1 |

NCc1cc(C=O)cc(C2CC2)c1:

| bond | radicals formed | bond dissociation enthalpy (kcal/mol) |
| --- | --- | --- |
| C-H | NCc1[c]c(C=O)cc(C2CC2)c1 + hydrogen atom ([H]) | 113.7 |
| C-H | NCc1cc(C=O)[c]c(C2CC2)c1 + hydrogen atom ([H]) | 113.1 |
| C-C | NCc1c[c]cc(C=O)c1 + [CH]1CC1 | 113.1 |
| C-H | NCc1[c]c(C2CC2)cc(C=O)c1 + hydrogen atom ([H]) | 112.7 |
| C-H | NCc1cc(C=O)cc(C2[CH]C2)c1 + hydrogen atom ([H]) | 108.4 |
| N-H | [NH]Cc1cc(C=O)cc(C2CC2)c1 + hydrogen atom ([H]) | 100.1 |
| C-C | NCc1c[c]cc(C2CC2)c1 + formyl radical ([CH]=O) | 99.5 |
| C-H | NCc1cc(C=O)cc([C]2CC2)c1 + hydrogen atom ([H]) | 98.2 |
| C-C | [CH2]N + O=Cc1c[c]cc(C2CC2)c1 | 95.7 |
| C-H | NCc1cc([C]=O)cc(C2CC2)c1 + hydrogen atom ([H]) | 90.9 |
| C-H | N[CH]c1cc(C=O)cc(C2CC2)c1 + hydrogen atom ([H]) | 80.2 |
| C-N | amino radical ([NH2]) + [CH2]c1cc(C=O)cc(C2CC2)c1 | 73.7 |

CC1CCC(B(O)O)([N+](=O)[O-])C(C)(C(=O)Nc2nc(C#N)co2)C1:

| bond | radicals formed | bond dissociation enthalpy (kcal/mol) |
| --- | --- | --- |
| B-O | CC1CCC([B]O)([N+](=O)[O-])C(C)(C(=O)Nc2nc(C#N)co2)C1 + hydroxyl radical ([OH]) | 153.6 |
| C-C | CC1CCC(B(O)O)([N+](=O)[O-])C(C)(C(=O)Nc2n[c]co2)C1 + [C]#N | 137.4 |
| C-H | CC1CCC(B(O)O)([N+](=O)[O-])C(C)(C(=O)Nc2nc(C#N)[c]o2)C1 + hydrogen atom ([H]) | 123.6 |
| C-N | CC1CCC(B(O)O)([N+](=O)[O-])C(C)(C([NH])=O)C1 + N#Cc1co[c]n1 | 117.9 |
| O-H | CC1CCC(B([O])O)([N+](=O)[O-])C(C)(C(=O)Nc2nc(C#N)co2)C1 + hydrogen atom ([H]) | 117.5 |
| C-H | [CH2]C1CCC(B(O)O)([N+](=O)[O-])C(C)(C(=O)Nc2nc(C#N)co2)C1 + hydrogen atom ([H]) | 102.4 |
| C-H | CC1[CH]C(C)(C(=O)Nc2nc(C#N)co2)C(B(O)O)([N+](=O)[O-])CC1 + hydrogen atom ([H]) | 100.7 |
| C-H | [CH2]C1(C(=O)Nc2nc(C#N)co2)CC(C)CCC1(B(O)O)[N+](=O)[O-] + hydrogen atom ([H]) | 100.3 |
| C-H | CC1[CH]CC(B(O)O)([N+](=O)[O-])C(C)(C(=O)Nc2nc(C#N)co2)C1 + hydrogen atom ([H]) | 99.6 |
| C-H | CC1C[CH]C(B(O)O)([N+](=O)[O-])C(C)(C(=O)Nc2nc(C#N)co2)C1 + hydrogen atom ([H]) | 97.3 |
| C-H | C[C]1CCC(B(O)O)([N+](=O)[O-])C(C)(C(=O)Nc2nc(C#N)co2)C1 + hydrogen atom ([H]) | 97.1 |
| N-H | CC1CCC(B(O)O)([N+](=O)[O-])C(C)(C(=O)[N]c2nc(C#N)co2)C1 + hydrogen atom ([H]) | 95.2 |
| C-C | methyl radical ([CH3]) + CC1(C(=O)Nc2nc(C#N)co2)C[CH]CCC1(B(O)O)[N+](=O)[O-] | 89.3 |
| C-C | C[C]1CC(C)CCC1(B(O)O)[N+](=O)[O-] + N#Cc1coc(N[C]=O)n1 | 86.0 |
| C-N | CC1CCC(B(O)O)([N+](=O)[O-])C(C)([C]=O)C1 + N#Cc1coc([NH])n1 | 80.8 |
| C-C | CC1CCC(B(O)O)([N+](=O)[O-])[C](C(=O)Nc2nc(C#N)co2)C1 + methyl radical ([CH3]) | 80.2 |